Geometry and vibrations, computed (isolated molecules, Å, at the energy minimum)

**COC(N)(COC(C)=O)OC, C6H13NO4**

Harmonic vibrations (cm^-1): 52, 59, 71, 93, 118, 152, 167, 189, 236, 248, 283, 306, 323, 352, 395, 472, 504, 590, 598, 654, 665, 784, 854, 881, 947, 989, 1017, 1071, 1081, 1101, 1120, 1142, 1185, 1193, 1204, 1228, 1259, 1271, 1327, 1362, 1409, 1429, 1472, 1477, 1481, 1488, 1492, 1502, 1511, 1523, 1534, 1670, 1808, 3029, 3047, 3066, 3101, 3114, 3124, 3142, 3149, 3151, 3180, 3182, 3513, 3594
Zero-point energy: 530.7 kJ/mol
Entropy at 298.15 K (vibrations below 60 cm^-1 counted as 60): 473.0 J/(mol K)
Rotational constants (GHz): 2.142, 0.701, 0.626

24
COC(N)(COC(C)=O)OC
O -1.19 0.09 0.08
C -0.21 -0.52 -0.74
H -2.52 -1.62 -1.34
H -2.32 -0.04 1.73
C -1.64 -2.12 -1.74
O -0.49 -1.87 -0.95
H -1.47 -1.79 -2.77
C 1.17 -0.53 -0.11
C 1.94 2.74 1.39
H 2.00 3.08 2.41
C -1.54 -0.62 1.26
H -1.91 -1.62 1.03
H -1.10 0.55 -2.20
H 1.18 3.32 0.85
C 1.56 1.29 1.36
H -0.69 -0.70 1.95
H 1.87 -0.99 -0.80
H -1.80 -3.19 -1.73
O 1.25 0.64 2.32
O 1.62 0.81 0.10
H 1.16 -1.08 0.83
H 0.40 1.04 -1.84
N -0.17 0.22 -1.97
H 2.89 2.89 0.88

**F[C@H]1CCC[C@H](C#CC[C@H](O[C@@H]2CC[C@@H](Br)CC2)C(F)(F)F)C1, C17H23BrF4O**

Harmonic vibrations (cm^-1): 21, 24, 28, 41, 49, 52, 69, 84, 84, 100, 112, 136, 153, 211, 227, 239, 254, 293, 301, 308, 320, 326, 374, 384, 405, 413, 414, 440, 490, 493, 505, 514, 532, 537, 570, 583, 594, 630, 702, 729, 764, 781, 821, 832, 856, 864, 882, 885, 893, 899, 921, 935, 974, 979, 989, 1028, 1031, 1052, 1062, 1068, 1085, 1091, 1106, 1131, 1138, 1143, 1156, 1170, 1174, 1182, 1187, 1199, 1204, 1210, 1220, 1255, 1261, 1276, 1284, 1312, 1313, 1316, 1322, 1334, 1346, 1351, 1364, 1367, 1370, 1374, 1376, 1389, 1394, 1398, 1404, 1406, 1409, 1418, 1430, 1473, 1476, 1479, 1480, 1486, 1493, 1495, 1505, 1515, 2314, 3030, 3035, 3037, 3039, 3039, 3043, 3050, 3051, 3052, 3053, 3060, 3063, 3068, 3084, 3090, 3092, 3101, 3104, 3107, 3108, 3109, 3113, 3118
Zero-point energy: 1001.7 kJ/mol
Entropy at 298.15 K (vibrations below 60 cm^-1 counted as 60): 673.9 J/(mol K)
Rotational constants (GHz): 0.184, 0.138, 0.086

46
F[C@H]1CCC[C@H](C#CC[C@H](O[C@@H]2CC[C@@H](Br)CC2)C(F)(F)F)C1
C 0.88 -1.67 0.79
C -2.37 -0.49 -1.59
H -2.25 1.42 -2.59
H 1.98 0.84 2.69
H -2.37 -0.92 -2.60
C 0.80 1.08 -1.72
F 4.97 0.98 -0.91
H 2.61 1.19 -2.76
F -4.27 3.01 -1.36
O 2.63 -0.04 0.32
C -4.58 0.67 -1.29
H -1.07 -0.98 1.43
F 4.62 -0.30 -2.61
H 2.09 -0.09 4.18
C -0.41 1.03 -1.71
H 2.45 -1.01 -1.50
H 0.07 0.30 1.03
C -0.02 -0.68 1.51
C 2.73 -1.15 2.41
H 0.73 -2.67 1.19
C 1.83 -0.15 3.13
C -2.44 1.77 -0.50
H -4.57 0.85 -2.37
H -5.62 0.56 -0.99
H 2.98 -2.07 0.49
H 2.61 2.01 -1.20
H 2.65 -2.13 2.89
H -4.39 2.04 0.38
F 4.94 -1.16 -0.66
C -1.87 0.97 -1.67
C 4.36 -0.14 -1.31
H -4.28 -1.47 -1.34
H -2.18 1.27 0.44
H -3.69 -0.70 0.11
C 2.35 -1.30 0.95
H -2.02 2.77 -0.46
H 3.77 -0.83 2.48
C 2.25 1.12 -1.73
C -3.96 1.88 -0.61
C 0.36 -0.49 2.97
H 0.62 -1.69 -0.27
Br -0.08 -2.12 3.99
C 2.86 -0.10 -1.06
H -1.66 -1.08 -1.01
H -0.27 0.26 3.44
C -3.77 -0.58 -0.98